# Conformers, calculated (gas phase, atoms numbered as in the SMILES, hydrogens last, ±0.4 kJ/mol)

## C[Si](C)(C)c1ncc(COc2nnon2)c(COc2nnno2)n1

| conformer | shape | energy above the lowest (kJ/mol) |
| --- | --- | --- |
| 1 | C1-Si2-C5-N6 -22°; C7-C8-C9-O10 122°; C8-C9-O10-C11 178°; C9-O10-C11-N12 -178°; C8-C16-C17-O18 -161° | 0.0 |
| 2 | C1-Si2-C5-N6 159°; C7-C8-C9-O10 -127°; C8-C9-O10-C11 74°; C9-O10-C11-N12 -175°; C8-C16-C17-O18 47° | 2.9 |
| 3 | C1-Si2-C5-N6 67°; C7-C8-C9-O10 54°; C8-C9-O10-C11 72°; C9-O10-C11-N12 -177°; C8-C16-C17-O18 -59° | 3.0 |
| 4 | C1-Si2-C5-N6 -153°; C7-C8-C9-O10 -53°; C8-C9-O10-C11 -73°; C9-O10-C11-N12 177°; C8-C16-C17-O18 58° | 3.3 |
| 5 | C1-Si2-C5-N6 78°; C7-C8-C9-O10 -127°; C8-C9-O10-C11 -158°; C9-O10-C11-N12 -22°; C8-C16-C17-O18 43° | 7.9 |

## C[Si](C)(C)c1ncc(NO)cc1F

| conformer | shape | energy above the lowest (kJ/mol) |
| --- | --- | --- |
| 1 | C1-Si2-C5-N6 0°; C7-C8-N9-O10 158°; C8-N9-O10-H25 123° | 0.0 |
| 2 | C1-Si2-C5-N6 0°; C7-C8-N9-O10 -26°; C8-N9-O10-H25 122° | 3.0 |

## C[Si](C)(C)c1ncc(OC(F)(F)F)o1

| conformer | shape | energy above the lowest (kJ/mol) |
| --- | --- | --- |
| 1 | C1-Si2-C5-N6 24°; C7-C8-O9-C10 89°; C8-O9-C10-F11 176° | 0.0 |
| 2 | C1-Si2-C5-N6 17°; C7-C8-O9-C10 3°; C8-O9-C10-F11 61° | 2.5 |

## C[Si](C)(C)c1nccc(C(F)F)c1O[C@@H](C#N)c1nc[nH]n1

| conformer | shape | energy above the lowest (kJ/mol) |
| --- | --- | --- |
| 1 | C1-Si2-C5-N6 162°; C8-C9-C10-F11 60°; C9-C13-O14-C15 104°; C13-O14-C15-C16 169°; O14-C15-C18-N19 -70° | 0.0 |
| 2 | C1-Si2-C5-N6 42°; C8-C9-C10-F11 63°; C9-C13-O14-C15 104°; C13-O14-C15-C16 172°; O14-C15-C18-N19 100° | 1.8 |
| 3 | C1-Si2-C5-N6 123°; C8-C9-C10-F11 66°; C9-C13-O14-C15 99°; C13-O14-C15-C16 164°; O14-C15-C18-N19 107° | 2.4 |
| 4 | C1-Si2-C5-N6 -36°; C8-C9-C10-F11 101°; C9-C13-O14-C15 -107°; C13-O14-C15-C16 54°; O14-C15-C18-N19 -70° | 3.8 |